Enthalpies of isomers of C13H15NO (calculated, isolated molecules, 298.15 K, from a machine-learned potential, ±3 kJ/mol)

isomer: ΔH relative to the lowest isomer listed (kJ/mol)
NC[C@@H]1C=C[C@H](Oc2ccccc2)C=C1: 111.2
CC#CCC(=O)NCCc1ccccc1: 75.2
CC(C)c1cc(Cc2ccccc2)no1: 83.8
C=C(C)/C=C/c1cccc(NC(C)=O)c1: 0.0
C#CC/N=C(\CCc1ccccc1)OC: 207.6
CCC[C@H](CC=O)c1ccc(C#N)cc1: 12.6
C=C(/C=C/c1ccc(C)cc1)NC(C)=O: 5.6
c1cc2oncc2c2c1CCCCCC2: 79.1
C=CC(C=C)OC/C=C/c1ccncc1: 215.6
COC[C@@H]1C=C[C@H](c2ccncc2)C=C1: 131.9
N#C[C@H]1CCC[C@H](Cc2ccccc2)O1: 16.8
CO[C@@H]1C=C[C@H](c2ccc(N)cc2)C=C1: 104.8